**Bond strengths of COC(=N)C[N+](=O)[O-] (calculated, gas phase, 298.15 K, machine-learned potential, ±0.02 eV)**

| bond | radicals formed | bond dissociation enthalpy (eV) |
| --- | --- | --- |
| N-H | COC(=[N])C[N+](=O)[O-] + [H] | 4.337 |
| C-H | [CH2]OC(=N)C[N+](=O)[O-] + [H] | 4.334 |
| C-O | C[O] + N=[C]C[N+](=O)[O-] | 4.301 |
| C-H | COC(=N)[CH][N+](=O)[O-] + [H] | 4.071 |
| C-C | CO[C]=N + [CH2][N+](=O)[O-] | 3.945 |
| C-O | [CH3] + N=C([O])C[N+](=O)[O-] | 3.480 |
| C-N | [CH2]C(=N)OC + O=[N+][O-] | 2.228 |